## Acidities of O=C1CCCCN1S (calculated, gas phase, 298.15 K, ±1.9 kJ/mol)

| ion formed | atom | deprotonation enthalpy (kJ/mol) |
| --- | --- | --- |
| O=C1CCCCN1[S-] | S | 1438 |